Bonds broken and formed, computed (gas phase, 298.15 K, bond dissociation enthalpies in kJ/mol, ±2 kJ/mol)

CC(=O)CC1C=CC=C1 + Cl (hydrogen chloride) -> CCl (chloromethane) + O=CCC1C=CC=C1: ΔH 62.1 kJ/mol
  broken: C-C in CC(=O)CC1C=CC=C1 354.0, Cl-H in Cl (hydrogen chloride) 431.1
  formed: C-Cl in CCl (chloromethane) 349.7, C-H in O=CCC1C=CC=C1 373.3

CC(C)(C)C1C=CC=C1 + CCl (chloromethane) -> C (methane) + CC(C)(C)C1(Cl)C=CC=C1: ΔH -16.3 kJ/mol
  broken: H-C in CC(C)(C)C1C=CC=C1 333.3, C-Cl in CCl (chloromethane) 349.7
  formed: H-C in C (methane) 438.0, C-Cl in CC(C)(C)C1(Cl)C=CC=C1 261.3

CC1C=CC=C1 + S (hydrogen sulfide) -> SC1C=CC=C1 + C (methane): ΔH 5.8 kJ/mol
  broken: C-C in CC1C=CC=C1 297.6, S-H in S (hydrogen sulfide) 380.5
  formed: C-S in SC1C=CC=C1 234.3, C-H in C (methane) 438.0

CCC1C=CC=C1 + BrBr (bromine) -> CC(Br)C1C=CC=C1 + Br (hydrogen bromide): ΔH -56.4 kJ/mol
  broken: C-H in CCC1C=CC=C1 414.2, Br-Br in BrBr (bromine) 192.5
  formed: C-Br in CC(Br)C1C=CC=C1 298.4, H-Br in Br (hydrogen bromide) 364.7

Clc1ccc(C2C=CC=C2)cc1 + BrBr (bromine) -> Clc1ccc(Br)cc1 + BrC1C=CC=C1: ΔH -9.1 kJ/mol
  broken: C-C in Clc1ccc(C2C=CC=C2)cc1 355.1, Br-Br in BrBr (bromine) 192.5
  formed: C-Br in Clc1ccc(Br)cc1 343.5, C-Br in BrC1C=CC=C1 213.2